Bond lengths and angles of CO[C@](O)(CC=O)C(C)=O, calculated (gas phase, atoms numbered as in the SMILES, hydrogens last):

{"bond": "C1-O2", "length_angstrom": 1.421}
{"bond": "O2-C3", "length_angstrom": 1.416}
{"bond": "C3-O4", "length_angstrom": 1.385}
{"bond": "C3-C5", "length_angstrom": 1.517}
{"bond": "C5-C6", "length_angstrom": 1.502}
{"bond": "C6=O7", "length_angstrom": 1.208}
{"bond": "C3-C8", "length_angstrom": 1.547}
{"bond": "C8-C9", "length_angstrom": 1.497}
{"bond": "C8=O10", "length_angstrom": 1.211}
{"bond": "C1-H11", "length_angstrom": 1.093}
{"bond": "C1-H12", "length_angstrom": 1.085}
{"bond": "C1-H13", "length_angstrom": 1.088}
{"bond": "O4-H14", "length_angstrom": 0.970}
{"bond": "C5-H15", "length_angstrom": 1.090}
{"bond": "C5-H16", "length_angstrom": 1.093}
{"bond": "C6-H17", "length_angstrom": 1.103}
{"bond": "C9-H18", "length_angstrom": 1.089}
{"bond": "C9-H19", "length_angstrom": 1.090}
{"bond": "C9-H20", "length_angstrom": 1.085}

{"angle": "C1-O2-C3", "value_degrees": 114.6}
{"angle": "O2-C3-O4", "value_degrees": 112.5}
{"angle": "O2-C3-C5", "value_degrees": 104.5}
{"angle": "O2-C3-C8", "value_degrees": 107.2}
{"angle": "O4-C3-C5", "value_degrees": 109.1}
{"angle": "O4-C3-C8", "value_degrees": 108.6}
{"angle": "C5-C3-C8", "value_degrees": 115.1}
{"angle": "C3-C5-C6", "value_degrees": 113.6}
{"angle": "C5-C6-O7", "value_degrees": 123.5}
{"angle": "C3-C8-C9", "value_degrees": 118.0}
{"angle": "C3-C8-O10", "value_degrees": 118.3}
{"angle": "C9-C8-O10", "value_degrees": 123.5}